**Enthalpies of homolysis of CC(=O)CC1=CC1C(C)=O (computed, isolated molecules, 298.15 K, machine-learned potential, ±0.5 kcal/mol)**

bond: radicals formed; enthalpy of homolysis (kcal/mol)
C-H: CC(=O)CC1=[C]C1C(C)=O + [H] (hydrogen atom); 109.5
C-C: [CH2]C(C)=O + CC(=O)C1[C]=C1; 96.9
C-H: [CH2]C(=O)C1C=C1CC(C)=O + [H] (hydrogen atom); 96.4
C-H: [CH2]C(=O)CC1=CC1C(C)=O + [H] (hydrogen atom); 96.3
C-H: CC(=O)CC1=C[C]1C(C)=O + [H] (hydrogen atom); 92.1
C-C: CC(=O)CC1=C[CH]1 + C[C]=O (acetyl radical); 87.5
C-C: [CH3] (methyl radical) + CC(=O)C1C=C1C[C]=O; 86.1
C-C: CC(=O)CC1=CC1[C]=O + [CH3] (methyl radical); 86.0
C-H: CC(=O)[CH]C1=CC1C(C)=O + [H] (hydrogen atom); 82.0
C-C: C[C]=O (acetyl radical) + [CH2]C1=CC1C(C)=O; 70.2